## Bond lengths and angles (computed, gas phase, atoms numbered as in the SMILES, hydrogens last)

### C=C/C=C/COC=C

bond: length (Å)
C1=C2: 1.338
C2-C3: 1.453
C3=C4: 1.338
C4-C5: 1.488
C5-O6: 1.423
O6-C7: 1.353
C7=C8: 1.334

angle: value (degrees)
C1-C2-C3: 123.4
C2-C3-C4: 123.7
C3-C4-C5: 123.4
C4-C5-O6: 108.1
C5-O6-C7: 115.6
O6-C7-C8: 127.8

### OB(O)[C@@H]1N[C@@H]2[C@@H](NCN3C[C@@H](F)[C@@H]4CCCO[C@H]43)CSC[C@H]2N1

bond: length (Å)
O1-B2: 1.356
B2-O3: 1.362
B2-C4: 1.588
C4-N5: 1.484
N5-C6: 1.459
C6-C7: 1.511
C7-N8: 1.454
N8-C9: 1.448
C9-N10: 1.467
N10-C11: 1.470
C11-C12: 1.546
C12-F13: 1.394
C12-C14: 1.521
C14-C15: 1.516
C15-C16: 1.532
C16-C17: 1.524
C17-O18: 1.431
O18-C19: 1.399
C7-C20: 1.531
C20-S21: 1.812
S21-C22: 1.814
C22-C23: 1.509
C23-N24: 1.467
N24-C4: 1.500
C23-C6: 1.525
C19-N10: 1.456
C19-C14: 1.527

angle: value (degrees)
O1-B2-O3: 120.8
O1-B2-C4: 118.7
O3-B2-C4: 120.5
B2-C4-N5: 113.0
B2-C4-N24: 108.2
N5-C4-N24: 108.1
C4-N5-C6: 105.3
N5-C6-C7: 115.1
N5-C6-C23: 103.9
C7-C6-C23: 112.6
C6-C7-N8: 110.4
C6-C7-C20: 108.0
N8-C7-C20: 110.1
C7-N8-C9: 116.3

### OB(O)[C@@H]1N[C@@H]2[C@@H](NCN3C[C@H](F)[C@@H]4CCCO[C@@H]43)CSC[C@H]2N1

bond: length (Å)
O1-B2: 1.362
B2-O3: 1.354
B2-C4: 1.593
C4-N5: 1.493
N5-C6: 1.479
C6-C7: 1.516
C7-N8: 1.459
N8-C9: 1.454
C9-N10: 1.451
N10-C11: 1.453
C11-C12: 1.525
C12-F13: 1.393
C12-C14: 1.525
C14-C15: 1.528
C15-C16: 1.527
C16-C17: 1.515
C17-O18: 1.419
O18-C19: 1.428
C7-C20: 1.528
C20-S21: 1.809
S21-C22: 1.813
C22-C23: 1.512
C23-N24: 1.460
N24-C4: 1.483
C23-C6: 1.519
C19-N10: 1.420
C19-C14: 1.530

angle: value (degrees)
O1-B2-O3: 121.1
O1-B2-C4: 118.7
O3-B2-C4: 120.1
B2-C4-N5: 109.2
B2-C4-N24: 114.0
N5-C4-N24: 104.7
C4-N5-C6: 106.1
N5-C6-C7: 115.6
N5-C6-C23: 103.2
C7-C6-C23: 112.0
C6-C7-N8: 108.9
C6-C7-C20: 107.4
N8-C7-C20: 109.9
C7-N8-C9: 117.3

### OB(O)[C@@H]1N[C@@H]2[C@H](CSC[C@H]2NCN2C[C@H](F)[C@H]3CCCO[C@@H]32)N1

bond: length (Å)
O1-B2: 1.361
B2-O3: 1.358
B2-C4: 1.579
C4-N5: 1.485
N5-C6: 1.470
C6-C7: 1.528
C7-C8: 1.508
C8-S9: 1.814
S9-C10: 1.812
C10-C11: 1.529
C11-N12: 1.459
N12-C13: 1.449
C13-N14: 1.448
N14-C15: 1.471
C15-C16: 1.540
C16-F17: 1.388
C16-C18: 1.511
C18-C19: 1.514
C19-C20: 1.533
C20-C21: 1.526
C21-O22: 1.427
O22-C23: 1.404
C7-N24: 1.466
N24-C4: 1.478
C11-C6: 1.516
C23-N14: 1.435
C23-C18: 1.514

angle: value (degrees)
O1-B2-O3: 119.9
O1-B2-C4: 120.5
O3-B2-C4: 119.6
B2-C4-N5: 116.1
B2-C4-N24: 111.3
N5-C4-N24: 108.0
C4-N5-C6: 105.9
N5-C6-C7: 103.4
N5-C6-C11: 115.6
C7-C6-C11: 112.1
C6-C7-C8: 111.6
C6-C7-N24: 103.8
C8-C7-N24: 116.9
C7-C8-S9: 109.0

### CCc1cnc2c(C(C)(CC)CC)onc2c1B(O)O

bond: length (Å)
C1-C2: 1.529
C2-C3: 1.504
C3:C4: 1.451
C4:N5: 1.303
N5:C6: 1.368
C6:C7: 1.378
C7-C8: 1.499
C8-C9: 1.532
C8-C10: 1.546
C10-C11: 1.522
C8-C12: 1.537
C12-C13: 1.523
C7:O14: 1.341
O14:N15: 1.393
N15:C16: 1.320
C16:C17: 1.436
C17-B18: 1.579
B18-O19: 1.354
B18-O20: 1.364
C17:C3: 1.375
C16:C6: 1.420

angle: value (degrees)
C1-C2-C3: 111.4
C2-C3-C4: 115.6
C2-C3-C17: 124.1
C4-C3-C17: 120.3
C3-C4-N5: 127.0
C4-N5-C6: 113.9
N5-C6-C7: 131.6
N5-C6-C16: 123.7
C7-C6-C16: 104.7
C6-C7-C8: 135.1
C6-C7-O14: 107.8
C8-C7-O14: 117.0
C7-C8-C9: 109.7
C7-C8-C10: 108.5

### N/C=C/C=C/C=C/CN

bond: length (Å)
N1-C2: 1.387
C2=C3: 1.345
C3-C4: 1.441
C4=C5: 1.349
C5-C6: 1.446
C6=C7: 1.342
C7-C8: 1.497
C8-N9: 1.467

angle: value (degrees)
N1-C2-C3: 125.6
C2-C3-C4: 122.6
C3-C4-C5: 124.7
C4-C5-C6: 123.5
C5-C6-C7: 124.6
C6-C7-C8: 124.0
C7-C8-N9: 114.7